**Computed bond lengths and angles of O/N=C/c1c[nH]cc1[C@@H](O)c1ccncn1 (isolated molecules, atoms numbered as in the SMILES, hydrogens last)**

bond: length (Å)
O1-N2: 1.401
N2=C3: 1.279
C3-C4: 1.445
C4:C5: 1.381
C5:N6: 1.359
N6:C7: 1.371
C7:C8: 1.369
C8-C9: 1.503
C9-O10: 1.407
C9-C11: 1.521
C11:C12: 1.388
C12:C13: 1.386
C13:N14: 1.334
N14:C15: 1.333
C15:N16: 1.330
C8:C4: 1.437
N16:C11: 1.337

angle: value (degrees)
O1-N2-C3: 110.7
N2-C3-C4: 122.2
C3-C4-C5: 122.1
C3-C4-C8: 130.9
C5-C4-C8: 107.0
C4-C5-N6: 108.1
C5-N6-C7: 109.6
N6-C7-C8: 108.7
C7-C8-C9: 124.1
C7-C8-C4: 106.5
C9-C8-C4: 129.2
C8-C9-O10: 114.0
C8-C9-C11: 110.3
O10-C9-C11: 112.5